## Geometry, calculated (isolated molecules, Å, at the energy minimum)

15
C4H7ClN2O
H -1.6000 -1.2820 -1.7685
H 2.3321 1.1359 1.6716
C 1.3534 0.9305 1.2541
H 0.5935 1.0710 2.0223
H -1.3293 0.4514 0.7949
H 1.1422 1.6258 0.4421
N -1.0346 0.7731 -1.2882
C -1.8722 -0.4374 -1.1503
C 1.3432 -0.4864 0.7471
O 2.2982 -1.2294 0.8111
C -0.9496 -0.0936 -0.0570
Cl 0.2935 0.5228 -2.3765
H 0.2058 -1.8241 -0.2410
H -2.9292 -0.2355 -1.0636
N 0.1532 -0.9223 0.2018
SMILES: CC(=O)N[C@@H]1C[N@]1Cl

20
C5H10N2O2S
H -0.8084 1.9759 -0.3617
H -0.0076 -0.8950 -1.2325
H 1.4417 0.6214 0.8373
H 4.4975 0.3779 -0.8511
H 4.1009 -0.8231 0.3745
C 3.7662 0.0984 -0.0994
C -3.3848 -0.2721 1.3369
H -4.2752 -0.8907 1.4115
H -1.7961 0.7789 -1.3727
O 2.3662 -0.7047 -1.8692
C -1.0273 0.9532 -0.6301
C 0.0299 -0.0769 -0.5250
N 1.3440 0.2197 -0.0775
H -3.0183 0.0019 2.3226
O -2.6572 -1.4463 -0.8735
C 2.4481 -0.1669 -0.7824
N -0.9853 0.0103 0.5110
S -2.1452 -1.2475 0.4928
H 3.6987 0.8768 0.6577
H -3.5877 0.6088 0.7307
SMILES: CC(=O)N[C@@H]1C[N@@]1[S@@](C)=O